## Calculated bond dissociation enthalpy by substituent (isolated molecules, 298.15 K, machine-learned potential, ±0.5 kcal/mol)

substituent,molecule,product,bond dissociation enthalpy (kcal/mol)
tert-butyl,CC(C)(C)c1cncc(C(=O)O)c1,CC(C)(C)c1cn[c]c(C(=O)O)c1 + [H],108.3
acetyl,CC(=O)c1cncc(C(=O)O)c1,CC(=O)c1cn[c]c(C(=O)O)c1 + [H],108.6
carboxy,O=C(O)c1cncc(C(=O)O)c1,O=C(O)c1[c]ncc(C(=O)O)c1 + [H],108.7
formyl,O=Cc1cncc(C(=O)O)c1,O=Cc1cn[c]c(C(=O)O)c1 + [H],108.7
trifluoromethyl,O=C(O)c1cncc(C(F)(F)F)c1,O=C(O)c1[c]ncc(C(F)(F)F)c1 + [H],108.9
mercapto,O=C(O)c1cncc(S)c1,O=C(O)c1[c]ncc(S)c1 + [H],109.2
amino,Nc1cncc(C(=O)O)c1,Nc1cn[c]c(C(=O)O)c1 + [H],109.4
methoxy,COc1cncc(C(=O)O)c1,COc1cn[c]c(C(=O)O)c1 + [H],109.6